## Computed isomers (gas phase, 298.15 K)

### C12H25NOSi (±0.03 eV)

isomer: enthalpy above the lowest of these (eV)
C[Si](C)(C)[C@]12CCC[C@H]1NC[C@H](CO)C2: 0.000
C[Si](C)(C)[C@H]1CCCCN[C@@H]2COC[C@@H]21: 0.648

### C5H8O4 (±0.008 eV)

O=C(O)C[C@H](O)[C@H]1CO1: 0.000
O=C(O)C[C@H](O)[C@@H]1CO1: 0.024

### C4H9NO4S (±0.02 eV)

CNC(=O)COS(C)(=O)=O: 0.000
CS(=O)(=O)CN(C=O)CO: 0.270
C[S@](=O)N[C@H](CO)C(=O)O: 0.305
CC(=O)CS(=O)(=O)NCO: 0.357
COCN(C(=O)O)[S@](C)=O: 0.665
CS(=O)(=O)[C@H](O)C(=O)CN: 0.681
O=CCNS(=O)(=O)CCO: 0.827
COCS(=O)(=O)NCC=O: 1.443
CS[C@H](O)[C@H](O)C[N+](=O)[O-]: 2.902
C[S@](=O)C[C@@H](CO)[N+](=O)[O-]: 3.496
C[S@](=O)[C@@H](CO)C[N+](=O)[O-]: 3.558
COC(CS)(OC)[N+](=O)[O-]: 3.572

### C7H9F3N2 (±0.01 eV)

N#C[C@H]1CCC[C@H](C(F)(F)F)N1: 0.000
N#C[C@H]1CCC[C@@H](C(F)(F)F)N1: 0.073

### C12H23N (±0.01 eV)

C1CC[C@H]2CCCNCC[C@@H]2CC1: 0.000
C1CC[C@H]2CCCNCC[C@H]2CC1: 0.004

### C18H19N5 (±0.04 eV)

Nc1cncnc1/N=C/[C@]1(C#Cc2ccccc2)CCCCN1: 0.000
C#Cc1ccnc(C#C[C@H]2C[C@H]2NC)c1CCCc1cnn[nH]1: 3.113